**Bonds broken and formed, calculated (gas phase, 298.15 K, bond dissociation enthalpies in kJ/mol, machine-learned potential, ±2 kJ/mol)**

C#CCCOC=CC1CCC1 + ammonia, N -> NC=CC1CCC1 + (2-hydroxyethyl)acetylene, C#CCCO: ΔH 2 kJ/mol
  broken: C-O in C#CCCOC=CC1CCC1 421, N-H in ammonia, N 449
  formed: C-N in NC=CC1CCC1 425, O-H in (2-hydroxyethyl)acetylene, C#CCCO 443